## Reaction enthalpies from bond strengths, calculated (gas phase, 298.15 K, bond dissociation enthalpies in kJ/mol, machine-learned potential, ±2 kJ/mol)

COC(=O)NC(=S)NN + C (methane) -> CN (methylamine) + COC(=O)NC(N)=S: ΔH -61 kJ/mol
  broken: N-N in COC(=O)NC(=S)NN 270, C-H in C (methane) 438
  formed: N-C in CN (methylamine) 352, N-H in COC(=O)NC(N)=S 417

CCC(C)(C)Br + OO (hydrogen peroxide) -> CC(C)(Br)CCO + O (water): ΔH -253 kJ/mol
  broken: C-H in CCC(C)(C)Br 424, O-O in OO (hydrogen peroxide) 210
  formed: C-O in CC(C)(Br)CCO 391, H-O in O (water) 496

CC(CF)CS(C)(=O)=O + ClCl (chlorine) -> CS(=O)(=O)CC(Cl)CF + CCl (chloromethane): ΔH -77 kJ/mol
  broken: C-C in CC(CF)CS(C)(=O)=O 369, Cl-Cl in ClCl (chlorine) 242
  formed: C-Cl in CS(=O)(=O)CC(Cl)CF 338, C-Cl in CCl (chloromethane) 350